**Electron affinities of radicals (computed, gas phase, 298.15 K, from a machine-learned potential, ±3 kJ/mol)**

| radical | anion | electron affinity (kJ/mol) |
| --- | --- | --- |
| CC(CP(C)C)c1scc(P(C)C)c1C(N)(B([O])OC=O)[N+](=O)[O-] | CC(CP(C)C)c1scc(P(C)C)c1C(N)(B([O-])OC=O)[N+](=O)[O-] | 438 |